## Computed vibrations (isolated molecules, harmonic)

### C1CSC[C@H](NC[C@H]2CSCS2)C1, C9H17NS3

Frequencies (harmonic, cm-1): 24, 38, 60, 93, 98, 156, 180, 188, 217, 272, 318, 345, 368, 389, 420, 456, 461, 542, 602, 674, 692, 708, 734, 768, 779, 806, 833, 843, 873, 878, 896, 948, 960, 1004, 1016, 1050, 1068, 1080, 1094, 1101, 1110, 1150, 1170, 1192, 1204, 1215, 1224, 1241, 1247, 1266, 1293, 1299, 1318, 1325, 1338, 1380, 1387, 1390, 1412, 1467, 1470, 1476, 1484, 1486, 1499, 1509, 1518, 2945, 2959, 3019, 3032, 3037, 3044, 3054, 3062, 3064, 3071, 3078, 3082, 3108, 3109, 3125, 3134, 3488
Zero-point energy: 160.8 kcal/mol
Entropy at 298.15 K (vibrations below 60 cm^-1 counted as 60): 496.7 J/(mol K)
Rotational constants (GHz): 1.322, 0.215, 0.201

### C1CSC[C@H](NC[C@@H]2CSCS2)C1, C9H17NS3

Frequencies (harmonic, cm-1): 22, 35, 58, 94, 121, 145, 184, 190, 216, 277, 315, 343, 361, 388, 416, 453, 462, 546, 599, 671, 690, 708, 734, 767, 773, 803, 820, 842, 869, 877, 897, 948, 951, 996, 1015, 1055, 1071, 1078, 1098, 1102, 1123, 1135, 1168, 1185, 1201, 1215, 1225, 1227, 1258, 1273, 1288, 1302, 1310, 1325, 1344, 1366, 1384, 1394, 1414, 1464, 1471, 1475, 1484, 1486, 1497, 1499, 1518, 2974, 3004, 3016, 3031, 3032, 3035, 3041, 3062, 3068, 3078, 3079, 3091, 3102, 3106, 3126, 3134, 3483
Zero-point energy: 160.8 kcal/mol
Entropy at 298.15 K (vibrations below 60 cm^-1 counted as 60): 495.2 J/(mol K)
Rotational constants (GHz): 1.228, 0.228, 0.214

### C1CSC[C@H]2[C@H]3CSCC[C@@H]3CCN[C@@H]2SC1, C13H23NS3

Frequencies (harmonic, cm-1): 42, 54, 78, 82, 126, 148, 192, 210, 223, 230, 246, 271, 308, 312, 323, 343, 353, 372, 406, 445, 476, 482, 496, 529, 563, 620, 662, 678, 695, 724, 765, 768, 786, 812, 817, 847, 869, 893, 897, 922, 936, 958, 974, 980, 987, 1011, 1037, 1043, 1079, 1099, 1105, 1113, 1126, 1137, 1157, 1171, 1181, 1190, 1198, 1210, 1215, 1235, 1254, 1263, 1270, 1289, 1293, 1294, 1316, 1320, 1334, 1342, 1349, 1362, 1367, 1378, 1382, 1390, 1404, 1414, 1423, 1463, 1466, 1474, 1479, 1485, 1497, 1499, 1502, 1506, 1509, 2943, 2946, 2991, 3021, 3024, 3032, 3051, 3056, 3057, 3060, 3061, 3067, 3070, 3072, 3076, 3076, 3083, 3098, 3106, 3108, 3111, 3132, 3526
Zero-point energy: 220.6 kcal/mol
Entropy at 298.15 K (vibrations below 60 cm^-1 counted as 60): 537.4 J/(mol K)
Rotational constants (GHz): 0.558, 0.248, 0.191

### C1CSC[C@H]2C[C@H]3CCOC[C@H]3[C@@H]2C1, C12H20OS

Frequencies (harmonic, cm-1): 55, 76, 111, 154, 197, 219, 250, 273, 298, 318, 358, 379, 406, 410, 479, 497, 508, 566, 642, 668, 683, 763, 798, 814, 832, 873, 879, 894, 913, 922, 973, 989, 1005, 1026, 1037, 1045, 1065, 1079, 1083, 1111, 1122, 1128, 1142, 1153, 1167, 1197, 1227, 1230, 1242, 1255, 1269, 1279, 1288, 1299, 1310, 1326, 1332, 1341, 1353, 1364, 1366, 1380, 1387, 1394, 1397, 1402, 1410, 1427, 1468, 1481, 1482, 1487, 1495, 1496, 1505, 1516, 2968, 2983, 3000, 3009, 3014, 3020, 3023, 3034, 3034, 3038, 3050, 3051, 3058, 3074, 3079, 3085, 3091, 3093, 3102, 3107
Zero-point energy: 192.5 kcal/mol
Entropy at 298.15 K (vibrations below 60 cm^-1 counted as 60): 457.6 J/(mol K)
Rotational constants (GHz): 1.334, 0.360, 0.334

### C1CSC[C@H]2C[C@H]3CCOC[C@@H]3[C@@H]2C1, C12H20OS

Frequencies (harmonic, cm-1): 63, 89, 117, 169, 195, 221, 257, 276, 308, 328, 345, 369, 398, 424, 455, 494, 501, 544, 599, 664, 718, 763, 779, 805, 833, 868, 880, 900, 920, 923, 973, 987, 992, 1017, 1023, 1055, 1078, 1088, 1099, 1116, 1137, 1142, 1148, 1161, 1181, 1190, 1210, 1228, 1231, 1256, 1274, 1282, 1289, 1310, 1318, 1325, 1329, 1332, 1343, 1352, 1363, 1384, 1391, 1397, 1397, 1403, 1416, 1422, 1469, 1482, 1485, 1488, 1496, 1500, 1503, 1510, 2970, 2976, 2984, 3008, 3009, 3021, 3022, 3027, 3030, 3040, 3041, 3052, 3060, 3074, 3080, 3088, 3094, 3095, 3102, 3110
Zero-point energy: 192.5 kcal/mol
Entropy at 298.15 K (vibrations below 60 cm^-1 counted as 60): 455.4 J/(mol K)
Rotational constants (GHz): 1.376, 0.361, 0.310

### C1CSC[C@H]2C[C@@H]3CCOC[C@@H]3[C@H]2C1, C12H20OS

Frequencies (harmonic, cm-1): 50, 88, 130, 173, 208, 219, 223, 268, 295, 334, 346, 375, 400, 439, 474, 494, 532, 606, 635, 676, 712, 753, 777, 808, 839, 870, 887, 892, 894, 924, 960, 972, 996, 1010, 1039, 1051, 1057, 1071, 1082, 1095, 1116, 1131, 1151, 1170, 1174, 1187, 1218, 1240, 1245, 1252, 1272, 1276, 1287, 1290, 1305, 1328, 1331, 1341, 1353, 1360, 1364, 1375, 1383, 1388, 1397, 1406, 1412, 1429, 1463, 1467, 1481, 1484, 1496, 1500, 1502, 1516, 2982, 2984, 3015, 3019, 3027, 3030, 3033, 3037, 3038, 3043, 3050, 3052, 3062, 3070, 3080, 3086, 3094, 3098, 3098, 3107
Zero-point energy: 192.6 kcal/mol
Entropy at 298.15 K (vibrations below 60 cm^-1 counted as 60): 454.1 J/(mol K)
Rotational constants (GHz): 1.433, 0.351, 0.329